**Conformers (calculated, gas phase, atoms numbered as in the SMILES, hydrogens last, machine-learned potential, ±0.004 eV)**

N[C@@H]1CCC[C@H](Cc2ccccc2)C1:

| conformer | shape | ΔE (eV) |
| --- | --- | --- |
| 1 | H15-N1-C2-C3 -179°; C5-C6-C7-C8 173°; C6-C7-C8-C9 103°; N1 on C2 equatorial; C7 on C6 equatorial | 0.000 |
| 2 | H15-N1-C2-C3 -56°; C5-C6-C7-C8 63°; C6-C7-C8-C9 74°; N1 on C2 equatorial; C7 on C6 equatorial | 0.014 |
| 3 | H15-N1-C2-C3 -56°; C5-C6-C7-C8 -62°; C6-C7-C8-C9 -88°; N1 on C2 equatorial; C7 on C6 equatorial | 0.038 |
| 4 | H15-N1-C2-C3 -179°; C5-C6-C7-C8 -62°; C6-C7-C8-C9 91°; N1 on C2 equatorial; C7 on C6 equatorial | 0.039 |
| 5 | H15-N1-C2-C3 62°; C5-C6-C7-C8 -64°; C6-C7-C8-C9 89°; N1 on C2 equatorial; C7 on C6 equatorial | 0.041 |

C=CCc1ccc(CC#N)cc1:

| conformer | shape | ΔE (eV) |
| --- | --- | --- |
| 1 | C1-C2-C3-C4 -120°; C2-C3-C4-C5 -129°; C6-C7-C8-C9 -6° | 0.000 |
| 2 | C1-C2-C3-C4 0°; C2-C3-C4-C5 -89°; C6-C7-C8-C9 89° | 0.021 |
| 3 | C1-C2-C3-C4 -1°; C2-C3-C4-C5 89°; C6-C7-C8-C9 89° | 0.022 |
| 4 | C1-C2-C3-C4 -119°; C2-C3-C4-C5 52°; C6-C7-C8-C9 -77° | 0.024 |
| 5 | C1-C2-C3-C4 120°; C2-C3-C4-C5 106°; C6-C7-C8-C9 115° | 0.024 |

C/C=C(/O)CCN:

| conformer | shape | ΔE (eV) |
| --- | --- | --- |
| 1 | C2-C3-O4-H12 -166°; C2-C3-C5-C6 129°; C3-C5-C6-N7 69°; C5-C6-N7-H17 -169°; hydrogen bond O4-H···N7 1.87 Å | 0.000 |
| 2 | C2-C3-O4-H12 -159°; C2-C3-C5-C6 108°; C3-C5-C6-N7 52°; C5-C6-N7-H17 -93°; hydrogen bond O4-H···N7 2.04 Å | 0.083 |
| 3 | C2-C3-O4-H12 -2°; C2-C3-C5-C6 104°; C3-C5-C6-N7 -67°; C5-C6-N7-H17 62° | 0.091 |
| 4 | C2-C3-O4-H12 -2°; C2-C3-C5-C6 102°; C3-C5-C6-N7 177°; C5-C6-N7-H17 -68° | 0.136 |
| 5 | C2-C3-O4-H12 1°; C2-C3-C5-C6 84°; C3-C5-C6-N7 58°; C5-C6-N7-H17 57° | 0.138 |

C/C=C(\O)CCN:

| conformer | shape | ΔE (eV) |
| --- | --- | --- |
| 1 | C2-C3-O4-H12 165°; C2-C3-C5-C6 -129°; C3-C5-C6-N7 -68°; C5-C6-N7-H17 168°; hydrogen bond O4-H···N7 1.88 Å | 0.000 |
| 2 | C2-C3-O4-H12 0°; C2-C3-C5-C6 111°; C3-C5-C6-N7 -67°; C5-C6-N7-H17 60° | 0.154 |
| 3 | C2-C3-O4-H12 174°; C2-C3-C5-C6 109°; C3-C5-C6-N7 -66°; C5-C6-N7-H17 176° | 0.190 |
| 4 | C2-C3-O4-H12 0°; C2-C3-C5-C6 113°; C3-C5-C6-N7 179°; C5-C6-N7-H17 57° | 0.191 |
| 5 | C2-C3-O4-H12 0°; C2-C3-C5-C6 114°; C3-C5-C6-N7 -179°; C5-C6-N7-H17 -66° | 0.196 |

O=C(CO)[C@@H](O)Cl:

| conformer | shape | ΔE (eV) |
| --- | --- | --- |
| 1 | O1-C2-C3-O4 -5°; C2-C3-O4-H10 6°; O1-C2-C5-O6 -17°; C2-C5-O6-H12 27°; hydrogen bond O4-H···O1 2.09 Å; hydrogen bond O6-H···O1 2.11 Å | 0.000 |
| 2 | O1-C2-C3-O4 148°; C2-C3-O4-H10 -84°; O1-C2-C5-O6 -15°; C2-C5-O6-H12 25°; hydrogen bond O6-H···O1 2.08 Å | 0.107 |
| 3 | O1-C2-C3-O4 5°; C2-C3-O4-H10 -4°; O1-C2-C5-O6 144°; C2-C5-O6-H12 70°; hydrogen bond O4-H···O1 2.05 Å | 0.174 |
| 4 | O1-C2-C3-O4 -141°; C2-C3-O4-H10 87°; O1-C2-C5-O6 126°; C2-C5-O6-H12 47°; hydrogen bond O6-H···O4 1.94 Å | 0.195 |

C=C/C=C(/OC(C)=O)C(=O)CF:

| conformer | shape | ΔE (eV) |
| --- | --- | --- |
| 1 | C1-C2-C3-C4 -180°; C3-C4-O5-C6 -140°; C4-O5-C6-C7 -175°; C3-C4-C9-O10 29°; C4-C9-C11-F12 9° | 0.000 |
| 2 | C1-C2-C3-C4 -179°; C3-C4-O5-C6 142°; C4-O5-C6-C7 176°; C3-C4-C9-O10 -31°; C4-C9-C11-F12 -7° | 0.000 |
| 3 | C1-C2-C3-C4 179°; C3-C4-O5-C6 66°; C4-O5-C6-C7 171°; C3-C4-C9-O10 20°; C4-C9-C11-F12 45° | 0.067 |
| 4 | C1-C2-C3-C4 179°; C3-C4-O5-C6 -138°; C4-O5-C6-C7 -175°; C3-C4-C9-O10 -128°; C4-C9-C11-F12 8° | 0.090 |
| 5 | C1-C2-C3-C4 178°; C3-C4-O5-C6 137°; C4-O5-C6-C7 174°; C3-C4-C9-O10 125°; C4-C9-C11-F12 168° | 0.123 |